Effects of one substituent (calculated, isolated molecules):

Length of the C:C bond

substituent	molecule	length of the C:C bond (Å)
dimethylamino	CN(C)c1nc(Cl)cs1	1.355
hydroxy	Oc1nc(Cl)cs1	1.355
fluoro	Fc1nc(Cl)cs1	1.358
aminomethyl	NCc1nc(Cl)cs1	1.359
methyl	Cc1nc(Cl)cs1	1.359
hydroxymethyl	OCc1nc(Cl)cs1	1.360
benzyl	Clc1csc(Cc2ccccc2)n1	1.360
ethyl	CCc1nc(Cl)cs1	1.361
bromo	Clc1csc(Br)n1	1.361
methylsulfonyl	CS(=O)(=O)c1nc(Cl)cs1	1.363
carbamoyl	NC(=O)c1nc(Cl)cs1	1.366
carboxy	O=C(O)c1nc(Cl)cs1	1.367

Length of the C=C bond

substituent	molecule	length of the C=C bond (Å)
cyano	C=Cc1cccc(C#N)c1	1.336
trifluoromethyl	C=Cc1cccc(C(F)(F)F)c1	1.336
4-cyanophenyl	C=Cc1cccc(-c2ccc(C#N)cc2)c1	1.336
trifluoromethoxy	C=Cc1cccc(OC(F)(F)F)c1	1.336
4-pyridyl	C=Cc1cccc(-c2ccncc2)c1	1.336
4-nitrophenyl	C=Cc1cccc(-c2ccc([N+](=O)[O-])cc2)c1	1.336
4-fluorophenyl	C=Cc1cccc(-c2ccc(F)cc2)c1	1.336
acetamido	C=Cc1cccc(NC(C)=O)c1	1.336
chloromethyl	C=Cc1cccc(CCl)c1	1.336
4-chlorophenyl	C=Cc1cccc(-c2ccc(Cl)cc2)c1	1.336
cyclopropyl	C=Cc1cccc(C2CC2)c1	1.336
tert-butyl	C=Cc1cccc(C(C)(C)C)c1	1.337